## Conformers (computed, isolated molecules, atoms numbered as in the SMILES, hydrogens last, machine-learned potential, ±0.004 eV)

### CNc1ncnc([P@@](C)C[Si](C)(C)C)c1C=O

conformer  shape                                                                                                                               energy above the lowest (eV)
1          C1-N2-C3-N4 0°; N6-C7-P8-C9 -53°; C7-P8-C10-Si11 74°; P8-C10-Si11-C12 172°; C7-C15-C16-O17 179°; hydrogen bond N2-H···O17 1.88 Å    0.000
2          C1-N2-C3-N4 0°; N6-C7-P8-C9 -62°; C7-P8-C10-Si11 80°; P8-C10-Si11-C12 -172°; C7-C15-C16-O17 -180°; hydrogen bond N2-H···O17 1.88 Å  0.002
3          C1-N2-C3-N4 1°; N6-C7-P8-C9 1°; C7-P8-C10-Si11 169°; P8-C10-Si11-C12 54°; C7-C15-C16-O17 176°; hydrogen bond N2-H···O17 1.90 Å      0.046
4          C1-N2-C3-N4 0°; N6-C7-P8-C9 -43°; C7-P8-C10-Si11 176°; P8-C10-Si11-C12 -64°; C7-C15-C16-O17 179°; hydrogen bond N2-H···O17 1.88 Å   0.057
5          C1-N2-C3-N4 1°; N6-C7-P8-C9 -4°; C7-P8-C10-Si11 -37°; P8-C10-Si11-C12 -52°; C7-C15-C16-O17 175°; hydrogen bond N2-H···O17 1.89 Å    0.060

### CNc1ncnc2ccnnc12

conformer  shape             energy above the lowest (eV)
1          C1-N2-C3-N4 -1°   0.000
2          C1-N2-C3-N4 180°  0.223

### CNc1ncnc2cnnc(/N=C/c3ncnc(C(=O)OC)n3)c12

conformer  shape                                                                                                                                     energy above the lowest (eV)
1          C1-N2-C3-N4 1°; N10-C11-N12-C13 23°; N12-C13-C14-N15 172°; N17-C18-C19-O20 171°; C18-C19-O21-C22 -180°; hydrogen bond N2-H···N12 1.96 Å   0.000
2          C1-N2-C3-N4 1°; N10-C11-N12-C13 23°; N12-C13-C14-N15 173°; N17-C18-C19-O20 -16°; C18-C19-O21-C22 180°; hydrogen bond N2-H···N12 1.95 Å    0.044
3          C1-N2-C3-N4 2°; N10-C11-N12-C13 22°; N12-C13-C14-N15 -9°; N17-C18-C19-O20 3°; C18-C19-O21-C22 -179°; hydrogen bond N2-H···N12 1.96 Å      0.083
4          C1-N2-C3-N4 -2°; N10-C11-N12-C13 -23°; N12-C13-C14-N15 7°; N17-C18-C19-O20 -164°; C18-C19-O21-C22 -179°; hydrogen bond N2-H···N12 1.97 Å  0.087

### CNc1ncnc2cnnc(/N=C\c3ncnc(C(=O)OC)n3)c12

conformer  shape                                                                                                                                     energy above the lowest (eV)
1          C1-N2-C3-N4 3°; N10-C11-N12-C13 60°; N12-C13-C14-N15 -151°; N17-C18-C19-O20 -18°; C18-C19-O21-C22 -179°; hydrogen bond N2-H···N12 2.05 Å  0.000
2          C1-N2-C3-N4 3°; N10-C11-N12-C13 52°; N12-C13-C14-N15 -145°; N17-C18-C19-O20 -170°; C18-C19-O21-C22 179°; hydrogen bond N2-H···N12 2.03 Å  0.050
3          C1-N2-C3-N4 2°; N10-C11-N12-C13 48°; N12-C13-C14-N15 43°; N17-C18-C19-O20 152°; C18-C19-O21-C22 180°; hydrogen bond N2-H···N12 2.02 Å     0.069
4          C1-N2-C3-N4 2°; N10-C11-N12-C13 50°; N12-C13-C14-N15 40°; N17-C18-C19-O20 0°; C18-C19-O21-C22 179°; hydrogen bond N2-H···N12 2.03 Å       0.087